Conformers, calculated (isolated molecules, atoms numbered as in the SMILES, hydrogens last, ±0.4 kJ/mol):

**CS[C@]1(NC(C)=O)[C@@H](C(C)=O)OCCC[C@@]1(C=O)CCO**

conformer,shape,ΔE (kJ/mol)
1,C1-S2-C3-N4 49°; S2-C3-N4-C5 -85°; C3-N4-C5-C6 174°; C3-C8-C9-C10 -155°; C15-C16-C17-O18 91°; hydrogen bond N4-H···O21 1.97 Å,0.0
2,C1-S2-C3-N4 43°; S2-C3-N4-C5 -87°; C3-N4-C5-C6 -179°; C3-C8-C9-C10 -152°; C15-C16-C17-O18 171°; hydrogen bond N4-H···O18 1.87 Å,5.8
3,C1-S2-C3-N4 154°; S2-C3-N4-C5 -73°; C3-N4-C5-C6 177°; C3-C8-C9-C10 -144°; C15-C16-C17-O18 169°; hydrogen bond N4-H···O18 2.14 Å; hydrogen bond N4-H···O21 2.06 Å; hydrogen bond O21-H···O11 1.94 Å,12.1
4,C1-S2-C3-N4 3°; S2-C3-N4-C5 149°; C3-N4-C5-C6 163°; C3-C8-C9-C10 -152°; C15-C16-C17-O18 78°; hydrogen bond N4-H···O11 1.94 Å; hydrogen bond O21-H···O7 1.93 Å,13.2
5,C1-S2-C3-N4 35°; S2-C3-N4-C5 62°; C3-N4-C5-C6 -176°; C3-C8-C9-C10 117°; C15-C16-C17-O18 91°; hydrogen bond N4-H···O11 1.86 Å,23.1

**CS[C@]1(NC(C)=O)CC[C@H](C(=O)[C@H](O)NC(C)=O)C1**

conformer,shape,ΔE (kJ/mol)
1,C1-S2-C3-N4 -70°; S2-C3-N4-C5 178°; C3-N4-C5-C6 174°; C9-C10-C11-O12 -110°; C10-C11-C13-O14 -179°; hydrogen bond O14-H···O12 1.95 Å,0.0
2,C1-S2-C3-N4 -67°; S2-C3-N4-C5 151°; C3-N4-C5-C6 177°; C9-C10-C11-O12 -9°; C10-C11-C13-O14 -54°; hydrogen bond O14-H···O18 2.12 Å,6.1
3,C1-S2-C3-N4 -67°; S2-C3-N4-C5 -68°; C3-N4-C5-C6 171°; C9-C10-C11-O12 -118°; C10-C11-C13-O14 -170°; hydrogen bond O14-H···O12 1.97 Å,9.3
4,C1-S2-C3-N4 170°; S2-C3-N4-C5 176°; C3-N4-C5-C6 174°; C9-C10-C11-O12 0°; C10-C11-C13-O14 -48°; hydrogen bond O14-H···O18 2.12 Å,11.6
5,C1-S2-C3-N4 63°; S2-C3-N4-C5 69°; C3-N4-C5-C6 -172°; C9-C10-C11-O12 -113°; C10-C11-C13-O14 -172°; hydrogen bond O14-H···O12 1.95 Å,12.7